Distorted molecules: computed positions (Å), displacements from the relaxed shape (Å), forces (kcal/mol/Å, ±0.2) and work on the way back, half of force times distance (kcal/mol); atoms in the order of the SMILES, hydrogens last

**C=CCCCCCCO**

atom	x (Å)	y (Å)	z (Å)	dx (Å)	dy (Å)	dz (Å)	Fx (kcal/mol/Å)	Fy (kcal/mol/Å)	Fz (kcal/mol/Å)	work (kcal/mol)
C1	2.173	0.962	-1.181	0.026	-0.173	-0.114	-42.5	179.5	109.2	22.3
C2	1.208	0.420	-1.811	-0.100	-0.051	0.053	74.2	-60.1	-94.8	4.7
C3	-0.166	0.745	-2.162	-0.042	-0.098	-0.069	117.2	123.0	77.4	11.2
C4	-0.843	-0.353	-1.698	0.249	-0.058	0.051	-234.5	57.3	-36.2	31.8
C5	-0.861	-0.770	-0.348	0.060	0.065	-0.015	-32.5	-107.6	85.1	5.1
C6	-1.199	0.148	0.852	-0.062	-0.066	0.103	54.8	80.4	-110.3	10.0
C7	-0.899	-0.383	2.146	0.032	-0.073	-0.022	-66.1	-3.8	42.0	1.4
C8	0.464	-0.909	2.364	0.004	-0.032	-0.046	22.9	-18.7	31.5	0.4
O9	1.460	0.189	2.264	-0.035	0.146	0.162	-16.7	-45.4	-148.3	15.0
H10	3.167	0.899	-0.909	-0.009	0.071	0.037	41.8	-27.7	-6.2	1.3
H11	1.782	2.163	-0.586	-0.044	0.144	-0.057	23.3	-75.7	-30.7	5.1
H12	1.778	-0.317	-2.438	0.110	0.091	-0.049	-33.7	-16.0	3.5	2.7
H13	-0.177	1.090	-3.131	0.083	-0.014	0.015	-16.0	-2.3	-55.4	1.1
H14	-0.297	1.681	-1.558	0.063	-0.056	-0.043	-12.7	-12.3	-6.2	-0.1
H15	-2.017	0.311	-1.871	0.098	0.249	0.017	42.3	-58.6	8.4	5.2
H16	-0.873	-1.009	-2.476	0.073	0.101	-0.014	-2.7	-65.0	-31.3	3.2
H17	0.118	-1.217	-0.300	0.036	0.044	-0.056	18.3	-6.3	28.2	0.6
H18	-1.581	-1.817	-0.133	0.035	-0.153	0.043	40.1	64.8	-24.9	4.8
H19	-0.409	1.054	0.749	0.049	-0.001	0.158	-42.4	-32.7	-0.9	1.1
H20	-2.196	0.610	0.680	-0.049	-0.010	0.022	12.4	-10.5	9.8	0.1
H21	-1.737	-1.039	2.434	-0.075	0.055	0.047	16.8	-22.0	-2.3	1.3
H22	-1.187	0.433	2.811	-0.081	-0.069	-0.065	21.5	4.6	11.2	1.4
H23	0.535	-0.948	3.476	-0.045	0.169	0.011	-0.8	-39.5	-18.0	3.4
H24	0.607	-1.982	1.648	0.010	-0.176	-0.201	5.3	73.9	56.1	12.1
H25	1.506	0.175	1.140	-0.029	0.031	-0.006	9.7	20.5	102.9	0.1

Sum of the work: 145.2 kcal/mol. Energy above the relaxed shape: 162.3 kcal/mol

**C[Si](C)(C)CC(=O)/N=C\B(O)O**

atom	x (Å)	y (Å)	z (Å)	dx (Å)	dy (Å)	dz (Å)	Fx (kcal/mol/Å)	Fy (kcal/mol/Å)	Fz (kcal/mol/Å)	work (kcal/mol)
C1	0.800	1.999	1.860	-0.076	0.043	0.016	80.9	-152.2	-34.9	6.6
Si2	0.173	1.704	0.138	0.096	-0.115	-0.031	-104.9	192.4	64.3	17.1
C3	0.683	3.208	-0.943	0.028	0.019	0.016	-1.5	-178.4	-79.8	2.4
C4	-1.889	1.844	0.310	-0.110	0.016	-0.001	103.2	-150.3	-74.1	6.8
C5	0.670	0.320	-0.605	0.031	0.135	0.026	56.8	-209.2	-68.1	14.1
C6	0.278	-1.017	0.181	0.045	-0.029	0.001	-2.0	-20.4	44.7	-0.3
O7	0.858	-1.531	1.177	0.000	-0.148	0.024	-10.1	50.0	-55.5	4.4
N8	-0.997	-1.556	-0.137	0.023	-0.038	0.031	29.1	-10.7	-18.0	-0.3
C9	-1.177	-2.806	-0.491	0.006	-0.053	-0.025	93.3	100.2	30.4	2.8
B10	-0.216	-3.958	-0.626	-0.127	-0.049	-0.070	147.0	104.9	173.6	18.0
O11	0.977	-4.065	0.254	-0.063	-0.125	0.076	-46.4	62.0	-11.7	2.9
O12	-0.427	-4.885	-1.364	-0.038	0.030	0.053	5.5	-251.2	-150.9	7.9
H13	1.952	2.017	1.777	-0.011	0.023	0.018	-32.8	-2.8	2.6	-0.2
H14	0.597	2.767	2.420	0.050	-0.095	0.064	-39.8	105.8	58.4	4.2
H15	0.616	1.067	2.549	-0.008	-0.032	0.081	5.6	33.7	-30.4	1.8
H16	0.339	4.039	-0.689	-0.034	-0.124	-0.133	-63.3	165.1	68.4	13.7
H17	0.254	3.133	-1.992	0.043	0.035	-0.041	5.7	-11.4	22.2	0.5
H18	1.691	3.248	-1.132	-0.048	0.070	-0.059	60.5	5.2	-2.2	1.2
H19	-2.123	2.643	0.793	-0.001	-0.117	0.028	-36.1	122.0	55.1	6.3
H20	-2.260	1.677	-0.739	-0.010	-0.059	-0.070	-5.3	3.5	34.5	1.3
H21	-1.988	0.999	1.034	0.144	-0.001	0.110	-16.5	5.3	-22.4	2.4
H22	0.209	0.121	-1.614	0.003	-0.011	0.016	6.7	14.8	20.6	-0.1
H23	1.775	0.139	-0.764	0.048	-0.069	-0.072	-22.6	16.7	6.7	1.4
H24	-2.129	-2.927	-0.541	0.084	0.104	0.147	-141.5	-35.7	-16.5	9.0
H25	1.096	-3.176	0.779	-0.023	-0.004	0.014	-9.9	-55.5	-27.9	0.0
H26	0.240	-5.775	-1.394	-0.049	-0.180	0.025	-61.4	96.2	10.8	7.0

Sum of the work: 130.9 kcal/mol. Energy above the relaxed shape: 125.6 kcal/mol